# Calculated conformers (isolated molecules, atoms numbered as in the SMILES, hydrogens last, ±0.1 kcal/mol)

## NC(=O)CCO[C@]1(F)Cc2nc(S)ccc2N1

conformer: shape | ΔE (kcal/mol)
- 1: H18-N1-C2-O3 9°; N1-C2-C4-C5 155°; C2-C4-C5-O6 -85°; C4-C5-O6-C7 74°; C5-O6-C7-F8 -77°; hydrogen bond N17-H···O3 1.99 Å | 0.00
- 2: H18-N1-C2-O3 -5°; N1-C2-C4-C5 -140°; C2-C4-C5-O6 68°; C4-C5-O6-C7 -134°; C5-O6-C7-F8 -56°; hydrogen bond N17-H···O3 2.04 Å | 0.50
- 3: H18-N1-C2-O3 -3°; N1-C2-C4-C5 -145°; C2-C4-C5-O6 69°; C4-C5-O6-C7 -135°; C5-O6-C7-F8 -55°; hydrogen bond N17-H···O3 2.02 Å | 0.53
- 4: H18-N1-C2-O3 -172°; N1-C2-C4-C5 44°; C2-C4-C5-O6 -72°; C4-C5-O6-C7 170°; C5-O6-C7-F8 61°; hydrogen bond N1-H···O6 2.11 Å | 2.98
- 5: H18-N1-C2-O3 -2°; N1-C2-C4-C5 -83°; C2-C4-C5-O6 -57°; C4-C5-O6-C7 -65°; C5-O6-C7-F8 -32°; hydrogen bond N17-H···O3 1.89 Å | 3.89

## C=C[C@H]1C[C@H](CC)OC1=O

- 1: C1-C2-C3-C4 16°; C4-C5-C6-C7 -176° | 0.00
- 2: C1-C2-C3-C4 -117°; C4-C5-C6-C7 -179° | 0.11
- 3: C1-C2-C3-C4 5°; C4-C5-C6-C7 65° | 0.38
- 4: C1-C2-C3-C4 130°; C4-C5-C6-C7 180° | 0.62
- 5: C1-C2-C3-C4 119°; C4-C5-C6-C7 74° | 0.78